Calculated reaction enthalpies from bond strengths (gas phase, 298.15 K, bond dissociation enthalpies in kJ/mol, ±2 kJ/mol)

C=CCNCCN + CCl (chloromethane) → CNCCN + C=CCCl: ΔH 2.0 kJ/mol
  broken: N-C in C=CCNCCN 281.1, C-Cl in CCl (chloromethane) 349.7
  formed: N-C in CNCCN 338.4, C-Cl in C=CCCl 290.4